**Bond lengths and angles of C#Cc1[nH]ncc1[N+](=O)[O-] (calculated, gas phase, atoms numbered as in the SMILES, hydrogens last)**

bond,length (Å)
C1#C2,1.205
C2-C3,1.413
C3:N4,1.351
N4:N5,1.344
N5:C6,1.325
C6:C7,1.403
C7-N8,1.430
N8=O9,1.223
N8-O10,1.225
C7:C3,1.386
C1-H11,1.062
N4-H12,1.005
C6-H13,1.074

angle,value (degrees)
C1-C2-C3,177.7
C2-C3-N4,122.4
C2-C3-C7,133.5
N4-C3-C7,104.1
C3-N4-N5,114.1
N4-N5-C6,104.8
N5-C6-C7,110.4
C6-C7-N8,126.6
C6-C7-C3,106.5
N8-C7-C3,126.9
C7-N8-O9,117.7
C7-N8-O10,116.7
O9-N8-O10,125.5